Computed geometry and vibrations (gas phase, Å, at the energy minimum)

COC(=O)/C(=C/C(F)(F)F)C1CC1, C8H9F3O2

22
COC(=O)/C(=C/C(F)(F)F)C1CC1
C -2.2339 1.6834 -2.0931
H -1.6030 -0.2052 1.6145
H -1.7838 1.7342 -3.0808
H 1.0866 0.4581 3.0134
H -2.5786 2.6601 -1.7750
H -3.0538 0.9707 -2.1117
H 0.5867 -1.1491 2.3275
F 2.9521 -0.8033 0.8059
H -1.1543 1.4204 2.3021
C 1.1393 -1.2566 -0.6536
F 1.9565 -2.7035 1.0144
C 2.3101 -1.7569 0.1307
O -1.2572 1.2876 -1.1224
C 0.3289 -0.2479 -0.3179
F 3.1986 -2.3177 -0.6991
O -1.0002 -0.6109 -2.2887
H 0.7976 1.5425 0.8075
C 0.5046 -0.0751 2.2784
C -0.8186 0.4960 1.8593
C -0.7081 0.0904 -1.3529
C 0.3610 0.5602 0.9270
H 0.9693 -1.7774 -1.5857

Vibrational wavenumbers, cm⁻¹: 36, 56, 64, 98, 127, 142, 155, 172, 220, 235, 292, 349, 371, 421, 484, 522, 550, 603, 659, 748, 765, 782, 815, 834, 873, 912, 928, 954, 1017, 1064, 1081, 1100, 1124, 1134, 1175, 1186, 1198, 1206, 1225, 1231, 1304, 1310, 1352, 1440, 1476, 1479, 1496, 1507, 1520, 1718, 1781, 3068, 3146, 3151, 3162, 3168, 3183, 3205, 3237, 3256
Zero-point energy: 429.9 kJ/mol
Entropy at 298.15 K (vibrations below 60 cm^-1 counted as 60): 477.8 J/(mol K)
Rotational constants (GHz): 1.297, 0.508, 0.405

COC(=O)/C(=C\C(F)(F)F)C1CC1, C8H9F3O2

22
COC(=O)/C(=C\C(F)(F)F)C1CC1
F 2.0674 -1.3671 3.0283
H 1.9936 0.8293 -2.9985
C 1.0218 -0.4246 -1.4596
F 0.0928 -2.1396 2.6750
C 1.2296 -1.1444 0.8743
H 1.7017 -1.2325 -1.6895
H -3.4074 0.2670 1.4262
C -0.4170 0.6343 0.3341
C -2.5851 0.9088 1.1347
O -1.5335 0.0201 0.7302
C 0.6467 -0.3574 -0.0332
C 1.1853 0.8326 -2.2842
H 0.0155 -0.6825 -3.4199
O -0.2923 1.8280 0.2363
C 0.9384 -1.1567 2.3374
H -0.9531 0.2723 -2.2104
F 0.4111 -0.0125 2.7855
C 0.0199 -0.0688 -2.5329
H -2.2527 1.5174 1.9713
H -2.8699 1.5554 0.3092
H 1.9921 -1.8501 0.5747
H 0.9953 1.7710 -1.7889

Vibrational wavenumbers, cm⁻¹: 24, 54, 68, 93, 121, 148, 164, 180, 216, 265, 299, 313, 354, 437, 461, 517, 587, 604, 676, 693, 774, 809, 836, 845, 854, 857, 927, 933, 1000, 1056, 1064, 1092, 1129, 1155, 1177, 1184, 1207, 1209, 1223, 1242, 1283, 1319, 1398, 1419, 1476, 1480, 1497, 1506, 1515, 1713, 1792, 3068, 3148, 3152, 3160, 3178, 3188, 3196, 3238, 3260
Zero-point energy: 429.6 kJ/mol
Entropy at 298.15 K (vibrations below 60 cm^-1 counted as 60): 476.3 J/(mol K)
Rotational constants (GHz): 1.122, 0.604, 0.468

CC(=O)c1ccc(NC(=O)c2cnc3ncoc3n2)c(C#N)c1, C15H9N5O3

32
CC(=O)c1ccc(NC(=O)c2cnc3ncoc3n2)c(C#N)c1
O -2.0471 -1.4019 -0.1880
N 0.0172 -0.4079 -0.3792
H -2.0419 0.2120 1.2596
C -0.5202 -2.2639 -1.7836
H 1.9565 3.0854 1.7853
H 0.8734 -0.4939 -0.9146
N 3.1263 0.9421 -0.7758
H -1.4286 3.1722 4.9123
N 0.7130 -2.1067 -2.2985
C -1.1720 0.8348 1.3736
N -1.1168 -4.1429 -3.1722
C 0.0162 3.8039 3.4543
H 2.6814 -4.3978 -5.4336
C 0.9663 -2.9830 -3.2293
C 2.2316 1.1897 -0.0821
C -0.0325 2.6860 2.4643
C -1.1489 1.8673 2.3021
H -2.3828 -3.3186 -1.7484
O 2.1209 -3.0808 -3.9351
H -2.0653 4.2704 3.6937
C -1.4094 -3.2569 -2.2109
C -1.1957 4.0528 4.3137
C -0.9474 -1.3211 -0.6989
C 1.0811 1.4275 0.7369
C 1.8765 -4.1394 -4.7678
C -0.0516 0.6004 0.5757
H -2.0298 2.0273 2.9071
O 1.0127 4.4900 3.5535
N 0.7276 -4.7126 -4.6751
C 1.0865 2.4555 1.6690
C 0.0956 -3.9847 -3.6748
H -0.9928 4.8947 4.9670

Vibrational wavenumbers, cm⁻¹: 20, 28, 49, 51, 66, 102, 116, 136, 136, 149, 175, 208, 257, 261, 287, 327, 328, 380, 394, 396, 446, 460, 494, 497, 544, 548, 584, 591, 613, 614, 633, 640, 695, 708, 712, 752, 778, 788, 827, 828, 866, 889, 893, 910, 918, 951, 966, 988, 995, 999, 1048, 1090, 1093, 1137, 1159, 1183, 1199, 1233, 1259, 1291, 1305, 1311, 1341, 1349, 1361, 1394, 1396, 1450, 1478, 1488, 1491, 1516, 1547, 1579, 1620, 1632, 1647, 1653, 1748, 1756, 2274, 3047, 3118, 3168, 3202, 3213, 3224, 3259, 3279, 3515
Zero-point energy: 592.4 kJ/mol
Entropy at 298.15 K (vibrations below 60 cm^-1 counted as 60): 587.8 J/(mol K)
Rotational constants (GHz): 0.782, 0.108, 0.095